Proton affinities of CCC(=O)N(C)CC#N, calculated (gas phase, 298.15 K, from a machine-learned potential, ±0.5 kcal/mol)

ion formed: atom, proton affinity (kcal/mol)
CCC(=[OH+])N(C)CC#N: O, 208.5